Calculated reaction enthalpies from bond strengths (isolated molecules, 298.15 K, bond dissociation enthalpies in kcal/mol, ±0.6 kcal/mol)

Clc1cc(-c2ccccc2)on1 + methane, C -> chloromethane, CCl + c1ccc(-c2ccno2)cc1: ΔH 2.3 kcal/mol
  broken: Cl-C in Clc1cc(-c2ccccc2)on1 98.2, C-H in methane, C 104.7
  formed: Cl-C in chloromethane, CCl 83.6, C-H in c1ccc(-c2ccno2)cc1 117.0